Computed conformers (isolated molecules, atoms numbered as in the SMILES, hydrogens last, ±0.4 kJ/mol)

**C#CCNC(=O)CO**

conformer: shape, ΔE (kJ/mol)
1: C2-C3-N4-C5 172°; C3-N4-C5-O6 0°; N4-C5-C7-O8 179°; C5-C7-O8-H15 1°; hydrogen bond O8-H···O6 1.99 Å, 0.0
2: C2-C3-N4-C5 125°; C3-N4-C5-O6 5°; N4-C5-C7-O8 -180°; C5-C7-O8-H15 0°; hydrogen bond O8-H···O6 2.00 Å, 0.8
3: C2-C3-N4-C5 170°; C3-N4-C5-O6 -3°; N4-C5-C7-O8 8°; C5-C7-O8-H15 86°, 2.7
4: C2-C3-N4-C5 120°; C3-N4-C5-O6 6°; N4-C5-C7-O8 -7°; C5-C7-O8-H15 -90°, 3.4
5: C2-C3-N4-C5 -78°; C3-N4-C5-O6 168°; N4-C5-C7-O8 -179°; C5-C7-O8-H15 1°; hydrogen bond O8-H···O6 1.98 Å, 8.5

**COC(CC(C)C)(OC)c1ccc(N)cc1**

1: C1-O2-C3-C4 -178°; O2-C3-C4-C5 175°; C3-C4-C5-C6 -148°; O2-C3-O8-C9 -62°; O2-C3-C10-C11 47°, 0.0
2: C1-O2-C3-C4 180°; O2-C3-C4-C5 171°; C3-C4-C5-C6 69°; O2-C3-O8-C9 58°; O2-C3-C10-C11 134°, 0.0
3: C1-O2-C3-C4 -171°; O2-C3-C4-C5 -67°; C3-C4-C5-C6 -93°; O2-C3-O8-C9 -62°; O2-C3-C10-C11 -158°, 6.8
4: C1-O2-C3-C4 180°; O2-C3-C4-C5 174°; C3-C4-C5-C6 -76°; O2-C3-O8-C9 55°; O2-C3-C10-C11 133°, 10.8